# Isomers (computed, gas phase, 298.15 K)

## C6H5F3S2 (±2 kJ/mol)

isomer: ΔH relative to the lowest isomer listed (kJ/mol)
CSc1cscc1C(F)(F)F: 0.0
CSc1ccc(C(F)(F)F)s1: 4.0
Fc1cc(CC(F)F)sc1S: 46.7

## C10H20N6O (±1.1 kJ/mol)

NN[C@H]1C[C@H](CCCn2nnc(CCO)n2)C1: 0.0
NN[C@H]1C[C@@H](CCCn2nnc(CCO)n2)C1: 1.3

## C11H11ClN2 (±1 kJ/mol)

CN(/C=C/Cl)Cc1ccc(C#N)cc1: 0.0
CN(/C=C\Cl)Cc1ccc(C#N)cc1: 6.8

## C6H8O2 (±1.5 kJ/mol)

CCCC(=C=O)C=O: 0.0
CC#C[C@@H](O)CC=O: 113.1

## C10H19NO (±2 kJ/mol)

C=C(C)CNC(=O)CC(C)(C)C: 0.0
CC(C)(C)CNC(=O)CC1CC1: 32.7
CC(C)(C)CC(=O)NCC1CC1: 36.5
C=CCN(C)C(=O)CC(C)(C)C: 47.7
CC(C)CN(C)C(=O)CC1CC1: 79.9
CCC/C(=N\CC1CCC1)OC: 145.6

## C17H33NOS (±1.3 kJ/mol)

CC(C)[C@@H]1CCCCCC[C@H]1NC[C@H]1COCCSC1: 0.0
CC(C)[C@@H]1CCCCCC[C@@H]1NC[C@@H]1COCCSC1: 5.7
CC(C)[C@@H]1CCCCCC[C@H]1NC[C@@H]1COCCSC1: 12.9
CC(C)[C@@H]1CCCCCC[C@@H]1NC[C@H]1COCCSC1: 19.2

## C6H9NO2 (±1.7 kJ/mol)

CC(=O)NC/C=C/C=O: 0.0
C=C(C)C/C=C/[N+](=O)[O-]: 322.8
O=[N+]([O-])C/C=C\C1CC1: 359.1

## C14H20N2O2S (±1.2 kJ/mol)

OCC[C@@]12CCSC[C@@H]1[C@H](/C=C/c1nnco1)CC2: 0.0
OCC[C@@]12CCSC[C@@H]1[C@@H](/C=C\c1nnco1)CC2: 2.0
OCC[C@@]12CCSC[C@H]1[C@@H](/C=C/c1nnco1)CC2: 4.1
OCC[C@@]12CCSC[C@H]1[C@@H](/C=C\c1nnco1)CC2: 10.1